Computed tautomeric equilibria (isolated molecules, 298.15 K, ±0.4 kcal/mol)

tautomer A        tautomer B        ΔH (A to B) (kcal/mol)  ΔG (A to B) (kcal/mol)  B at equilibrium (%)
O=Cc1nc(O)c[nH]1  O=CC1N=CC(O)=N1   17.1                    16.7                    <1
O=Cc1nc(O)c[nH]1  O=CC1=NCC(=O)N1   -0.6                    -0.9                    82
O=Cc1nc(O)c[nH]1  O=CC1=NCC(O)=N1   13.3                    13.1                    <1
O=Cc1nc(O)c[nH]1  O=CC1N=CC(=O)N1   8.5                     8.1                     <1
O=Cc1nc(S)c[nH]1  OC=C1N=CC(=S)N1   10.3                    11.6                    <1
O=Cc1nc(S)c[nH]1  O=CC1=NCC(=S)N1   7.0                     7.9                     <1
O=Cc1nc(S)c[nH]1  O=CC1N=CC(=S)N1   14.1                    14.7                    <1
O=Cc1nc(S)c[nH]1  O=Cc1ncc(S)[nH]1  -0.2                    0.4                     34
O=Cc1ncc[nH]1     OC=C1N=CC=N1      16.2                    16.4                    <1
O=Cc1ncc[nH]1     O=CC1N=CC=N1      24.6                    24.1                    <1